Reaction thermochemistry, computed (isolated molecules, 298.15 K, ±1.7 to 4 kJ/mol)

{"reaction": "c1ccc(Oc2cnc[nH]2)cc1 + O[N+](=O)[O-] (nitric acid) -> O=[N+]([O-])c1ccccc1Oc1cnc[nH]1 + O (water)", "type": "nitration of the aromatic ring with nitric acid", "heat_of_reaction_kj_per_mol": -107, "delta_g_kj_per_mol": -100, "log10_k": 17.6}
{"reaction": "c1ccc(Oc2cnc[nH]2)cc1 + ClCl (chlorine) -> Clc1ccccc1Oc1cnc[nH]1 + Cl (hydrogen chloride)", "type": "chlorination of the aromatic ring", "heat_of_reaction_kj_per_mol": -114, "delta_g_kj_per_mol": -111, "log10_k": 19.5}
{"reaction": "c1ccc(Oc2cnc[nH]2)cc1 + O[N+](=O)[O-] (nitric acid) -> O=[N+]([O-])c1nc[nH]c1Oc1ccccc1 + O (water)", "type": "nitration of the aromatic ring with nitric acid", "heat_of_reaction_kj_per_mol": -112, "delta_g_kj_per_mol": -105, "log10_k": 18.3}
{"reaction": "c1ccc(Oc2cnc[nH]2)cc1 + ClCl (chlorine) -> Clc1nc[nH]c1Oc1ccccc1 + Cl (hydrogen chloride)", "type": "chlorination of the aromatic ring", "heat_of_reaction_kj_per_mol": -115, "delta_g_kj_per_mol": -111, "log10_k": 19.5}
{"reaction": "N=CC(=O)O + CN (methylamine) -> CNC(=O)C=N + O (water)", "type": "condensation of the acid with methylamine", "heat_of_reaction_kj_per_mol": -42, "delta_g_kj_per_mol": -41, "log10_k": 7.2}
{"reaction": "N=CC(=O)O + C (methane) -> C=N + CC(=O)O (acetic acid)", "type": "exchange of groups with methane", "heat_of_reaction_kj_per_mol": 17, "delta_g_kj_per_mol": 6, "log10_k": -1.1}
{"reaction": "N=CC(=O)O + CO (methanol) -> COC(=O)C=N + O (water)", "type": "esterification with methanol", "heat_of_reaction_kj_per_mol": -21, "delta_g_kj_per_mol": -18, "log10_k": 3.1}
{"reaction": "N=CC(=O)O -> C=N + O=C=O (carbon dioxide)", "type": "loss of carbon dioxide", "heat_of_reaction_kj_per_mol": -21, "delta_g_kj_per_mol": -65, "log10_k": 11.5}
{"reaction": "O=C1CCCC1CO -> C=C1CCCC1=O + O (water)", "type": "loss of water", "heat_of_reaction_kj_per_mol": 37, "delta_g_kj_per_mol": -11, "log10_k": 1.9}
{"reaction": "O=C1CCCC1CO + ClCl (chlorine) -> O=C1CC(Cl)CC1CO + Cl (hydrogen chloride)", "type": "chlorination of a saturated carbon", "heat_of_reaction_kj_per_mol": -127, "delta_g_kj_per_mol": -125, "log10_k": 21.9}
{"reaction": "O=C1CCCC1CO + C (methane) -> CC1CCCC1=O + CO (methanol)", "type": "exchange of groups with methane", "heat_of_reaction_kj_per_mol": 30, "delta_g_kj_per_mol": 20, "log10_k": -3.5}
{"reaction": "O=C1CCCC1CO + ClCl (chlorine) -> O=C1CCC(Cl)C1CO + Cl (hydrogen chloride)", "type": "chlorination of a saturated carbon", "heat_of_reaction_kj_per_mol": -126, "delta_g_kj_per_mol": -125, "log10_k": 22.0}